# Ag clusters, the lowest found of each size (errors not measured), calculated

- Ag4: shape flat, neighbours per atom 2.5, energy per atom above Ag16 15.8 kcal/mol
- Ag6: shape flat, neighbours per atom 3.0, energy per atom above Ag16 9.2 kcal/mol
- Ag8: shape round, neighbours per atom 4.5, energy per atom above Ag16 5.3 kcal/mol
- Ag10: shape compact, neighbours per atom 5.2, energy per atom above Ag16 4.2 kcal/mol
- Ag12: shape compact, neighbours per atom 5.7, energy per atom above Ag16 2.6 kcal/mol
- Ag14: shape compact, neighbours per atom 6.0, energy per atom above Ag16 0.8 kcal/mol
- Ag16: shape compact, neighbours per atom 6.0, energy per atom above Ag16 0.0 kcal/mol


# Cd8 clusters (machine-learned potential, ±0.5 kcal/mol)

| isomer | shape | neighbours per atom | mean bond (Å) | relative energy (kcal/mol) |
| --- | --- | --- | --- | --- |
| A | compact | 4.2 | 3.19 | 0 |
| B | round | 4.0 | 3.19 | 1 |
| C | compact | 4.0 | 3.22 | 2 |

Isomer A (Å):
8
Cd8
Cd     -1.293     -0.631      0.912
Cd      1.279     -0.982     -1.266
Cd      1.490      0.034      1.932
Cd      0.884     -2.998      0.983
Cd      0.148      0.933     -3.375
Cd      0.271      2.038     -0.515
Cd     -0.858      2.226      2.309
Cd      2.914      1.522     -2.027

Isomer B (Å):
8
Cd8
Cd     -2.019     -0.745      1.175
Cd     -0.810      2.190      1.167
Cd      0.339     -2.750      0.509
Cd      1.340     -0.939     -1.891
Cd     -1.618     -2.037     -1.677
Cd      1.500      0.043      1.457
Cd     -1.543      1.136     -1.732
Cd      1.356      2.092     -0.934

Isomer C (Å):
atom,x,y,z
Cd,2.351,-1.067,1.951
Cd,4.275,1.332,1.201
Cd,2.952,-1.376,-3.486
Cd,-0.067,-0.737,-2.610
Cd,-0.744,-1.085,0.697
Cd,1.084,1.703,1.478
Cd,2.425,0.368,-1.034
Cd,1.566,-2.823,-1.026


# Li16 clusters (±0.5 kcal/mol)

| isomer | shape | relative energy (kcal/mol) |
| --- | --- | --- |
| A | compact | 0 |
| B | compact | 3 |
| C | compact | 3 |

Isomer A (Å):
16
Li16
Li      3.582      1.638      1.514
Li     -1.401     -0.360     -0.388
Li      0.823     -0.690     -1.999
Li      1.777     -0.189      2.991
Li      1.172      0.650      0.579
Li      2.441      2.123     -1.179
Li      0.400     -2.167      0.678
Li     -1.247      0.531      2.099
Li     -3.021     -1.931      0.914
Li     -3.595      1.178      0.114
Li      0.839      2.964      1.794
Li     -0.774      2.164     -0.872
Li     -1.279     -2.827     -1.727
Li     -2.446      0.074     -2.734
Li      1.866     -3.542     -1.626
Li      3.202     -1.050     -0.045

Isomer B (Å):
Li -1.497 3.010 0.577
Li -0.630 -2.040 1.630
Li 3.670 0.696 1.289
Li 2.130 0.257 -1.843
Li -2.546 -1.714 -0.859
Li 1.440 2.446 0.158
Li -2.690 0.301 1.460
Li 0.450 -2.400 -1.220
Li 2.196 -1.644 2.926
Li -0.770 0.495 -0.483
Li 0.350 0.952 2.565
Li 3.362 -2.199 -0.100
Li -3.131 1.284 -1.514
Li -0.339 2.595 -2.296
Li -0.922 -0.344 -3.101
Li 1.459 -0.532 0.633

Isomer C (Å):
Li 2.882 2.830 -0.065
Li -2.891 -1.477 -1.800
Li 2.572 -0.186 -1.224
Li 0.715 1.376 -0.085
Li -0.164 -1.229 -0.084
Li -2.876 3.926 0.926
Li -2.458 0.845 -4.107
Li -0.054 -1.092 -3.204
Li 0.331 2.907 2.312
Li -1.440 0.700 -1.692
Li -1.825 1.181 0.994
Li -4.146 1.285 -1.026
Li 0.711 2.026 -2.781
Li -2.305 3.190 -2.084
Li -0.072 3.884 -0.320
Li 1.944 0.203 1.887


# Si4 clusters (machine-learned potential, ±0.05 eV)

| isomer | shape | neighbours per atom | mean bond (Å) | relative energy (eV) |
| --- | --- | --- | --- | --- |
| A | flat | 2.5 | 2.32 | 0.0 |
| B | flattened | 2.0 | 2.27 | 0.9 |
| C | round | 3.0 | 2.46 | 2.1 |

Isomer A (Å):
atom,x,y,z
Si,1.512,-6.697,2.313
Si,2.521,-5.723,0.370
Si,1.221,-4.470,1.801
Si,2.813,-7.950,0.885

Isomer B (Å):
4
Si4
Si     -0.191      1.171      1.139
Si     -1.879     -0.008      0.180
Si      0.972      0.434     -0.668
Si     -0.207     -1.472     -0.295

Isomer C (Å):
4
Si4
Si     -0.682      0.548     -1.153
Si     -0.897     -0.395      1.114
Si      0.792     -1.294     -0.441
Si      1.078      0.955      0.525